## Deprotonation enthalpy by substituent, calculated (isolated molecules, 298.15 K, machine-learned potential, ±0.5 kcal/mol)

substituent: molecule, product, deprotonation enthalpy (kcal/mol)
trifluoromethoxy: NCC(N)COC(F)(F)F, [NH-]C(CN)COC(F)(F)F, 377.4
tert-butyl: CC(C)(C)CC(N)CN, CC(C)(C)CC([NH-])CN, 386.9
hydroxy: NCC(N)CO, [NH-]C(CN)CO, 378.6
methoxycarbonyl: COC(=O)CC(N)CN, COC(=O)CC([NH-])CN, 384.6
isopropyl: CC(C)CC(N)CN, CC(C)CC([NH-])CN, 386.7
cyclobutyl: NCC(N)CC1CCC1, [NH-]C(CN)CC1CCC1, 386.9
methylsulfonyl: CS(=O)(=O)CC(N)CN, CS(=O)(=O)CC([NH-])CN, 375.2
methoxy: COCC(N)CN, COCC([NH-])CN, 387.5
nitro: NCC(N)C[N+](=O)[O-], [NH-]C(CN)C[N+](=O)[O-], 374.0
H: CC(N)CN, CC([NH-])CN, 389.7
fluoro: NCC(N)CF, [NH-]C(CN)CF, 383.2